# Conformers (computed, isolated molecules, atoms numbered as in the SMILES, hydrogens last, ±0.004 eV)

## c1cc(/N=N/[C@@H]2CC[C@@H]3CCNC[C@H]3CC2)c2ccncc2c1

conformer,shape,energy above the lowest (eV)
1,C2-C3-N4-N5 -23°; N4-N5-C6-C7 -124°; C8 on C9 equatorial; C15 on C14 equatorial,0.000
2,C2-C3-N4-N5 26°; N4-N5-C6-C7 -119°; C8 on C9 equatorial; C15 on C14 equatorial,0.002
3,C2-C3-N4-N5 9°; N4-N5-C6-C7 106°; C8 on C9 equatorial; C15 on C14 equatorial,0.065
4,C2-C3-N4-N5 27°; N4-N5-C6-C7 63°; C8 on C9 equatorial; C15 on C14 equatorial,0.073
5,C2-C3-N4-N5 151°; N4-N5-C6-C7 -111°; C8 on C9 equatorial; C15 on C14 equatorial,0.085

## C/N=C(/CC(F)(F)F)C(C)(C)C

conformer,shape,energy above the lowest (eV)
1,N2-C3-C4-C5 90°; C3-C4-C5-F6 -58°; N2-C3-C9-C10 168°,0.000
2,N2-C3-C4-C5 88°; C3-C4-C5-F6 -62°; N2-C3-C9-C10 54°,0.002
3,N2-C3-C4-C5 -1°; C3-C4-C5-F6 -61°; N2-C3-C9-C10 -166°,0.048

## C[Si](C)(C)/C=N/OC(=O)Cc1cccs1

conformer,shape,energy above the lowest (eV)
1,C1-Si2-C5-N6 136°; C5-N6-O7-C8 -167°; N6-O7-C8-O9 -177°; O7-C8-C10-C11 69°; C8-C10-C11-C12 37°,0.000
2,C1-Si2-C5-N6 16°; C5-N6-O7-C8 -172°; N6-O7-C8-O9 -177°; O7-C8-C10-C11 80°; C8-C10-C11-C12 81°,0.009
3,C1-Si2-C5-N6 -103°; C5-N6-O7-C8 -172°; N6-O7-C8-O9 -176°; O7-C8-C10-C11 78°; C8-C10-C11-C12 70°,0.010
4,C1-Si2-C5-N6 13°; C5-N6-O7-C8 -165°; N6-O7-C8-O9 -176°; O7-C8-C10-C11 65°; C8-C10-C11-C12 -138°,0.036
5,C1-Si2-C5-N6 121°; C5-N6-O7-C8 174°; N6-O7-C8-O9 3°; O7-C8-C10-C11 75°; C8-C10-C11-C12 101°,0.040